Computed tautomers (gas phase, 298.15 K, ±2 kJ/mol):

tautomer A: tautomer B; ΔH (A to B) (kJ/mol); ΔG (A to B) (kJ/mol)
COC(=O)c1cccc(NC(=O)CS)c1: COC(=O)c1cccc(NC(O)C=S)c1; 118; 119
COC(=O)c1cccc(NC(=O)CS)c1: COC(=O)c1cccc(NC(O)=CS)c1; 82; 84
COC(=O)c1cccc(NC(=O)CS)c1: COC(=O)c1cccc(N=C(O)CS)c1; 51; 52
COC(=O)CN=CCC(C)=O: C=C(O)C=CNC=C(O)OC; 146; 146
COC(=O)CN=CCC(C)=O: COC(=O)CNC=CC(C)=O; -29; -27
COC(=O)CN=CCC(C)=O: C=C(O)C=CNCC(=O)OC; 46; 48
COC(=O)CN=CCC(C)=O: C=C(O)CC=NCC(=O)OC; 44; 48